A relaxed molecule: computed positions (Å); atoms in no particular order

24
C10H14
H -1.998 -0.161 0.853
H 2.996 -0.116 2.498
C 0.137 2.078 -0.689
H -0.876 -2.680 -1.750
H 1.897 -0.564 3.802
C 0.503 1.144 -1.805
H 0.266 -0.688 -2.786
H 1.248 1.480 -2.516
H -2.043 -0.541 -1.455
C -1.132 1.626 0.023
C -1.086 0.122 0.321
C -1.050 -0.658 -1.006
C -0.036 -0.068 -1.948
H 0.183 -2.319 -0.381
H 0.006 3.089 -1.081
H -1.273 2.187 0.946
C 2.142 -0.740 2.756
C 1.001 -0.437 1.897
C 0.054 -0.197 1.187
H -1.997 1.817 -0.617
H 2.440 -1.781 2.648
H 0.964 2.128 0.024
C -0.807 -2.148 -0.801
H -1.543 -2.573 -0.119

Bonds of each atom but hydrogen, with their lengths:
C3: C6 1.501, C10 1.524, H15 1.092, H22 1.093
C6: C3 1.501, H8 1.083, C13 1.334
C10: C3 1.524, C11 1.534, H16 1.089, H20 1.093
C11: H1 1.093, C10 1.534, C12 1.540, C19 1.467
C12: H9 1.096, C11 1.540, C13 1.505, C23 1.524
C13: C6 1.334, H7 1.085, C12 1.505
C17: H2 1.089, H5 1.089, C18 1.460, H21 1.088
C18: C17 1.460, C19 1.208
C19: C11 1.467, C18 1.208
C23: H4 1.090, C12 1.524, H14 1.089, H24 1.090

Double bond: C6=C13
Triple bond: C18#C19

SMILES: CC#C[C@H]1CCC=C[C@H]1C

Atoms in the order of the SMILES: C17, C18, C19, C11, C10, C3, C6, C13, C12, C23